# Vibrations (calculated, isolated molecules, harmonic)

## CS(=O)(=O)[C@H]1CC[C@H](O)[C@@H]2CC[C@@H]21, C9H16O3S

Harmonic vibrations (cm^-1): 55, 73, 137, 150, 192, 220, 229, 245, 260, 273, 280, 319, 351, 416, 428, 458, 507, 535, 565, 590, 662, 755, 774, 801, 821, 905, 912, 936, 951, 964, 971, 977, 1004, 1025, 1048, 1083, 1096, 1109, 1147, 1158, 1175, 1194, 1213, 1221, 1246, 1257, 1262, 1268, 1282, 1296, 1313, 1347, 1350, 1367, 1374, 1377, 1395, 1417, 1446, 1461, 1462, 1488, 1500, 1505, 1511, 2982, 3034, 3040, 3049, 3061, 3062, 3068, 3076, 3081, 3085, 3112, 3118, 3142, 3167, 3177, 3835
Zero-point energy: 156.1 kcal/mol
Entropy at 298.15 K (vibrations below 60 cm^-1 counted as 60): 461.7 J/(mol K)
Rotational constants (GHz): 1.376, 0.490, 0.412

## CS(=O)(=O)[C@H]1CC[C@@H](O)[C@H]2CC[C@H]21, C9H16O3S

Harmonic vibrations (cm^-1): 50, 77, 138, 174, 200, 211, 238, 258, 268, 286, 304, 323, 386, 395, 436, 463, 487, 533, 585, 630, 715, 740, 764, 788, 837, 902, 910, 928, 950, 959, 970, 971, 990, 1009, 1033, 1063, 1082, 1105, 1142, 1164, 1170, 1198, 1215, 1228, 1249, 1266, 1267, 1278, 1283, 1302, 1335, 1351, 1360, 1362, 1372, 1374, 1395, 1402, 1437, 1462, 1465, 1482, 1489, 1500, 1508, 3012, 3016, 3030, 3057, 3067, 3068, 3071, 3074, 3080, 3088, 3115, 3135, 3152, 3168, 3191, 3838
Zero-point energy: 156.4 kcal/mol
Entropy at 298.15 K (vibrations below 60 cm^-1 counted as 60): 456.8 J/(mol K)
Rotational constants (GHz): 1.305, 0.531, 0.461

## CS(=O)(=O)[C@H]1CC[C@H](O)c2nc[nH]c21, C8H12N2O3S

Harmonic vibrations (cm^-1): 54, 61, 118, 163, 173, 191, 225, 249, 262, 280, 291, 356, 373, 429, 461, 476, 492, 518, 576, 600, 662, 671, 703, 740, 784, 842, 859, 904, 939, 961, 972, 980, 1008, 1050, 1089, 1102, 1116, 1153, 1172, 1185, 1226, 1254, 1271, 1294, 1307, 1323, 1342, 1351, 1362, 1376, 1388, 1398, 1444, 1458, 1465, 1479, 1497, 1498, 1528, 1650, 2978, 3023, 3045, 3054, 3064, 3110, 3120, 3167, 3182, 3266, 3624, 3800
Zero-point energy: 130.9 kcal/mol
Entropy at 298.15 K (vibrations below 60 cm^-1 counted as 60): 465.7 J/(mol K)
Rotational constants (GHz): 1.112, 0.495, 0.382

## CS(=O)(=O)[C@H]1CC[C@H](OC(=O)C2CCC2)[C@@H]2CCCC[C@H](N)[C@H]2C1, C18H31NO4S

Harmonic vibrations (cm^-1): 22, 33, 38, 40, 48, 64, 91, 104, 121, 142, 158, 160, 186, 200, 210, 224, 248, 261, 266, 274, 281, 292, 314, 321, 339, 352, 374, 381, 405, 418, 457, 469, 492, 501, 522, 539, 566, 621, 639, 652, 688, 748, 759, 776, 785, 807, 811, 834, 849, 862, 874, 880, 888, 901, 925, 938, 944, 954, 962, 964, 966, 984, 999, 1011, 1024, 1039, 1043, 1055, 1071, 1082, 1089, 1092, 1099, 1122, 1124, 1136, 1156, 1164, 1175, 1181, 1183, 1205, 1209, 1216, 1231, 1239, 1242, 1254, 1265, 1268, 1282, 1285, 1292, 1294, 1298, 1315, 1331, 1341, 1348, 1351, 1360, 1364, 1366, 1376, 1383, 1389, 1395, 1397, 1402, 1402, 1415, 1417, 1430, 1433, 1461, 1468, 1475, 1488, 1489, 1495, 1497, 1501, 1503, 1507, 1511, 1513, 1665, 1780, 2948, 3006, 3011, 3018, 3027, 3035, 3036, 3041, 3047, 3047, 3059, 3061, 3063, 3065, 3069, 3078, 3079, 3080, 3083, 3084, 3090, 3099, 3104, 3107, 3120, 3136, 3149, 3165, 3181, 3495, 3577
Zero-point energy: 304.6 kcal/mol
Entropy at 298.15 K (vibrations below 60 cm^-1 counted as 60): 678.4 J/(mol K)
Rotational constants (GHz): 0.332, 0.133, 0.107

## CS(=O)(=O)[C@H]1CC[C@H](Oc2cnncn2)[C@H]2CCS[C@@H]21, C12H17N3O3S2

Harmonic vibrations (cm^-1): 32, 37, 44, 53, 77, 111, 138, 161, 169, 178, 196, 227, 236, 242, 273, 304, 325, 348, 383, 385, 436, 452, 473, 508, 516, 538, 549, 562, 592, 652, 695, 704, 769, 777, 795, 798, 848, 864, 886, 918, 920, 945, 969, 974, 986, 987, 989, 998, 1030, 1047, 1059, 1062, 1103, 1114, 1115, 1143, 1148, 1174, 1192, 1206, 1213, 1220, 1246, 1272, 1283, 1296, 1300, 1315, 1329, 1337, 1350, 1356, 1364, 1366, 1376, 1389, 1392, 1406, 1424, 1455, 1465, 1470, 1493, 1498, 1505, 1508, 1586, 1609, 3011, 3038, 3044, 3047, 3049, 3061, 3063, 3071, 3076, 3109, 3113, 3125, 3137, 3163, 3186, 3204, 3206
Zero-point energy: 185.8 kcal/mol
Entropy at 298.15 K (vibrations below 60 cm^-1 counted as 60): 579.5 J/(mol K)
Rotational constants (GHz): 0.584, 0.150, 0.127

## CS(=O)(=O)[C@H]1CC[C@H](Oc2cnncn2)[C@@H]2CCS[C@@H]21, C12H17N3O3S2

Harmonic vibrations (cm^-1): 25, 32, 46, 55, 71, 120, 149, 162, 182, 186, 200, 223, 245, 252, 277, 297, 330, 355, 383, 387, 418, 430, 498, 508, 531, 552, 560, 610, 624, 646, 694, 705, 761, 775, 793, 798, 810, 870, 897, 911, 920, 933, 954, 973, 980, 986, 988, 1003, 1014, 1038, 1048, 1059, 1070, 1091, 1124, 1127, 1167, 1172, 1198, 1203, 1206, 1221, 1250, 1260, 1281, 1301, 1305, 1321, 1327, 1335, 1346, 1357, 1359, 1372, 1383, 1388, 1393, 1413, 1421, 1451, 1460, 1469, 1493, 1503, 1507, 1509, 1586, 1608, 3043, 3048, 3054, 3060, 3064, 3067, 3069, 3071, 3085, 3105, 3110, 3125, 3134, 3167, 3191, 3204, 3206
Zero-point energy: 185.9 kcal/mol
Entropy at 298.15 K (vibrations below 60 cm^-1 counted as 60): 576.0 J/(mol K)
Rotational constants (GHz): 0.645, 0.151, 0.139